**Computed tautomeric equilibria (gas phase, 298.15 K, ±2 kJ/mol)**

| tautomer A | tautomer B | ΔH (A to B) (kJ/mol) | ΔG (A to B) (kJ/mol) |
| --- | --- | --- | --- |
| COC(=O)CN(C)C(=O)CNC(C)=O | COC(=O)CN(C)C(=O)CN=C(C)O | 52.3 | 57.9 |
| COC(=O)CN(C)C(=O)CNC(C)=O | C=C(O)NCC(=O)N(C)CC(=O)OC | 111.2 | 113.7 |
| COC(=O)CN(C)C(=O)CNC(C)=O | COC(O)=CN(C)C(=O)CNC(C)=O | 95.3 | 95.7 |
| COC(=O)CN(C)C(=O)CNC(C)=O | COC(O)=CN(C)C(O)=CN=C(C)O | 224.9 | 229.5 |
| COC(=O)CN(C)C(=O)CO | COC(O)=CN(C)C(O)C=O | 181.7 | 182.1 |
| COC(=O)CN(C)C(=O)CO | COC(=O)CN(C)C(O)=CO | 102.5 | 105.4 |
| COC(=O)CN(C)C(=O)CO | COC(O)=CN(C)C(=O)CO | 94.7 | 95.6 |
| COC(=O)CN(C)C(=O)CO | COC(O)=CN(C)C(O)=CO | 208.3 | 206.9 |
| COC(=O)CN(C)C(=O)C[N+](=O)[O-] | COC(O)=CN(C)C(O)=C=[N+]([O-])O | 315.1 | 316.0 |
| COC(=O)CN(C)C(=O)C[N+](=O)[O-] | COC(=O)CN(C)C(O)=C[N+](=O)[O-] | 20.4 | 25.4 |
| COC(=O)CN(C)C(=O)C[N+](=O)[O-] | COC(O)=CN(C)C(=O)C=[N+]([O-])O | 131.6 | 136.2 |
| COC(=O)CN(C)C(=O)C[N+](=O)[O-] | COC(=O)CN(C)C(O)=C=[N+]([O-])O | 212.9 | 214.0 |